Tautomeric equilibria (computed, gas phase, 298.15 K, ±0.3 to 0.9 kcal/mol):

{"tautomer_a": "O=C(O)CS(=O)(=O)NCC(F)(F)F", "tautomer_b": "O=S(=O)(C=C(O)O)NCC(F)(F)F", "delta_h_a_to_b_kcal_per_mol": 14.8, "delta_g_a_to_b_kcal_per_mol": 15.0}
{"tautomer_a": "C#CCC=CC(=O)CC1CC1", "tautomer_b": "C#CCC=CC(O)=CC1CC1", "delta_h_a_to_b_kcal_per_mol": 6.6, "delta_g_a_to_b_kcal_per_mol": 7.1}
{"tautomer_a": "C#CCC=CC(=O)CC1CC1", "tautomer_b": "C#CC=CCC(O)=CC1CC1", "delta_h_a_to_b_kcal_per_mol": 7.3, "delta_g_a_to_b_kcal_per_mol": 7.9}
{"tautomer_a": "C#CCC=CC(=O)CC1CC1", "tautomer_b": "C#CC=CC=C(O)CC1CC1", "delta_h_a_to_b_kcal_per_mol": 3.8, "delta_g_a_to_b_kcal_per_mol": 4.1}
{"tautomer_a": "C#CCC=CC(=O)CC1CC1", "tautomer_b": "C#CC=CCC(=O)CC1CC1", "delta_h_a_to_b_kcal_per_mol": -1.6, "delta_g_a_to_b_kcal_per_mol": -1.4}
{"tautomer_a": "NC(=O)c1ccc2nc(O)[nH]c2c1", "tautomer_b": "N=C(O)C1C=CC2=NC(=O)NC2=C1", "delta_h_a_to_b_kcal_per_mol": 33.5, "delta_g_a_to_b_kcal_per_mol": 33.2}
{"tautomer_a": "NC(=O)c1ccc2nc(O)[nH]c2c1", "tautomer_b": "NC(O)=c1ccc2c(c1)NC(=O)N=2", "delta_h_a_to_b_kcal_per_mol": 25.8, "delta_g_a_to_b_kcal_per_mol": 25.5}
{"tautomer_a": "NC(=O)c1ccc2nc(O)[nH]c2c1", "tautomer_b": "N=C(O)C1C=CC2=NC(O)=NC2=C1", "delta_h_a_to_b_kcal_per_mol": 43.4, "delta_g_a_to_b_kcal_per_mol": 43.4}
{"tautomer_a": "NC(=O)c1ccc2nc(O)[nH]c2c1", "tautomer_b": "N=C(O)c1ccc2[nH]c(=O)[nH]c2c1", "delta_h_a_to_b_kcal_per_mol": 0.7, "delta_g_a_to_b_kcal_per_mol": 0.8}
{"tautomer_a": "NC1CC(c2ccccc2)CCC1=O", "tautomer_b": "NC1CC(c2ccccc2)CC=C1O", "delta_h_a_to_b_kcal_per_mol": 8.2, "delta_g_a_to_b_kcal_per_mol": 8.8}
{"tautomer_a": "NC1CC(c2ccccc2)CCC1=O", "tautomer_b": "NC1=C(O)CCC(c2ccccc2)C1", "delta_h_a_to_b_kcal_per_mol": 5.4, "delta_g_a_to_b_kcal_per_mol": 5.7}
{"tautomer_a": "NC1CC(c2ccccc2)CCC1=O", "tautomer_b": "NC1=CC(c2ccccc2)CCC1O", "delta_h_a_to_b_kcal_per_mol": 8.4, "delta_g_a_to_b_kcal_per_mol": 8.9}
{"tautomer_a": "NC1CC(c2ccccc2)CCC1=O", "tautomer_b": "N=C1CC(c2ccccc2)CCC1O", "delta_h_a_to_b_kcal_per_mol": 3.5, "delta_g_a_to_b_kcal_per_mol": 4.3}
{"tautomer_a": "NC(=O)c1cscc1C(F)(F)F", "tautomer_b": "N=C(O)c1cscc1C(F)(F)F", "delta_h_a_to_b_kcal_per_mol": 11.7, "delta_g_a_to_b_kcal_per_mol": 12.0}
{"tautomer_a": "CN(CO)C(=O)Cc1cccs1", "tautomer_b": "CN(CO)C(O)=Cc1cccs1", "delta_h_a_to_b_kcal_per_mol": 19.1, "delta_g_a_to_b_kcal_per_mol": 19.2}
{"tautomer_a": "C=CCOC(=O)C(O)c1ccccc1", "tautomer_b": "C=CCOC(O)C(=O)c1ccccc1", "delta_h_a_to_b_kcal_per_mol": 11.7, "delta_g_a_to_b_kcal_per_mol": 11.6}
{"tautomer_a": "C=CCOC(=O)C(O)c1ccccc1", "tautomer_b": "C=CCOC(O)=C(O)c1ccccc1", "delta_h_a_to_b_kcal_per_mol": 24.0, "delta_g_a_to_b_kcal_per_mol": 24.0}
{"tautomer_a": "CC1CCC(C(=O)O)C(C(C)(C)C)C1", "tautomer_b": "CC1CCC(=C(O)O)C(C(C)(C)C)C1", "delta_h_a_to_b_kcal_per_mol": 26.2, "delta_g_a_to_b_kcal_per_mol": 25.7}
{"tautomer_a": "COc1nc(OC(C)(CNC(C)=O)n2cnnn2)no1", "tautomer_b": "C=C(O)NCC(C)(Oc1noc(OC)n1)n1cnnn1", "delta_h_a_to_b_kcal_per_mol": 27.0, "delta_g_a_to_b_kcal_per_mol": 28.4}
{"tautomer_a": "COc1nc(OC(C)(CNC(C)=O)n2cnnn2)no1", "tautomer_b": "COc1nc(OC(C)(CN=C(C)O)n2cnnn2)no1", "delta_h_a_to_b_kcal_per_mol": 16.1, "delta_g_a_to_b_kcal_per_mol": 16.4}
{"tautomer_a": "COCCC(=O)O", "tautomer_b": "COCC=C(O)O", "delta_h_a_to_b_kcal_per_mol": 21.8, "delta_g_a_to_b_kcal_per_mol": 22.5}
{"tautomer_a": "Oc1nc(C2CC2)co1", "tautomer_b": "O=c1[nH]c(C2CC2)co1", "delta_h_a_to_b_kcal_per_mol": -10.2, "delta_g_a_to_b_kcal_per_mol": -10.4}
{"tautomer_a": "CCc1ccc2ccc(NC(C)=O)cc2n1", "tautomer_b": "CC=C1CC=C2C=CC(=NC(C)=O)C=C2N1", "delta_h_a_to_b_kcal_per_mol": 42.3, "delta_g_a_to_b_kcal_per_mol": 41.7}
{"tautomer_a": "CCc1ccc2ccc(NC(C)=O)cc2n1", "tautomer_b": "C=C(O)N=c1ccc2ccc(CC)[nH]c-2c1", "delta_h_a_to_b_kcal_per_mol": 43.0, "delta_g_a_to_b_kcal_per_mol": 43.8}
{"tautomer_a": "CCc1ccc2ccc(NC(C)=O)cc2n1", "tautomer_b": "C=C(O)Nc1ccc2c(c1)=NC(=CC)CC=2", "delta_h_a_to_b_kcal_per_mol": 62.1, "delta_g_a_to_b_kcal_per_mol": 62.4}
{"tautomer_a": "CCc1ccc2ccc(NC(C)=O)cc2n1", "tautomer_b": "CCc1ccc2ccc(=NC(C)=O)cc-2[nH]1", "delta_h_a_to_b_kcal_per_mol": 25.1, "delta_g_a_to_b_kcal_per_mol": 25.3}